Calculated positions (Å), relaxed molecules. Atoms in the order of the SMILES, hydrogens last

**C=C(C)/C(=C/c1ccco1)C1CC1**

atom,x (Å),y (Å),z (Å)
C1,-2.018,2.391,0.649
C2,-1.364,1.331,1.149
C3,-1.547,0.955,2.593
C4,-0.430,0.543,0.321
C5,0.360,-0.384,0.912
C6,1.433,-1.149,0.326
C7,2.214,-1.070,-0.793
C8,3.161,-2.134,-0.708
C9,2.897,-2.782,0.453
O10,1.860,-2.200,1.100
C11,-0.356,0.838,-1.140
C12,-1.595,0.690,-1.986
C13,-0.463,-0.277,-2.145
H14,-2.672,2.977,1.279
H15,-1.909,2.697,-0.380
H16,-1.850,-0.087,2.697
H17,-0.624,1.084,3.160
H18,-2.312,1.580,3.048
H19,0.228,-0.585,1.967
H20,2.131,-0.334,-1.569
H21,3.934,-2.380,-1.414
H22,3.335,-3.634,0.938
H23,0.295,1.660,-1.413
H24,-1.765,1.417,-2.766
H25,-2.486,0.340,-1.485
H26,0.139,-0.215,-3.038
H27,-0.597,-1.275,-1.756

Bonds of each atom but hydrogen, with their lengths:
C1: C2 1.342, H14 1.081, H15 1.079
C2: C1 1.342, C3 1.503, C4 1.476
C3: C2 1.503, H16 1.090, H17 1.091, H18 1.088
C4: C2 1.476, C5 1.354, C11 1.492
C5: C4 1.354, C6 1.442, H19 1.082
C6: C5 1.442, C7 1.367, O10 1.373
C7: C6 1.367, C8 1.427, H20 1.073
C8: C7 1.427, C9 1.356, H21 1.075
C9: C8 1.356, O10 1.354, H22 1.074
O10: C6 1.373, C9 1.354
C11: C4 1.492, C12 1.508, C13 1.505, H23 1.084
C12: C11 1.508, C13 1.497, H24 1.080, H25 1.080
C13: C11 1.505, C12 1.497, H26 1.079, H27 1.079

Double bonds: C1=C2, C4=C5
Aromatic bonds: C6:C7, C6:O10, C7:C8, C8:C9, C9:O10

**NCC/C=C/ON=O**

atom,x (Å),y (Å),z (Å)
N1,-1.942,0.772,-0.522
C2,-0.823,1.262,-1.320
C3,0.470,1.155,-0.519
C4,0.835,-0.268,-0.236
C5,0.829,-0.781,0.989
O6,1.143,-2.107,1.200
N7,1.121,-2.391,2.618
O8,1.386,-3.508,2.814
H9,-2.805,0.834,-1.043
H10,-1.802,-0.205,-0.297
H11,-1.011,2.309,-1.557
H12,-0.695,0.729,-2.270
H13,0.348,1.703,0.417
H14,1.274,1.633,-1.084
H15,1.086,-0.911,-1.072
H16,0.588,-0.225,1.886

Bonds of each atom but hydrogen, with their lengths:
N1: C2 1.459, H9 1.010, H10 1.012
C2: N1 1.459, C3 1.525, H11 1.090, H12 1.097
C3: C2 1.525, C4 1.496, H13 1.091, H14 1.093
C4: C3 1.496, C5 1.328, H15 1.084
C5: C4 1.328, O6 1.379, H16 1.083
O6: C5 1.379, N7 1.446
N7: O6 1.446, O8 1.165
O8: N7 1.165

Double bonds: C4=C5, N7=O8

**Cl[C@@H]1O[C@@H]1c1cccs1**

atom,x (Å),y (Å),z (Å)
Cl1,-0.864,2.717,-0.170
C2,-1.932,1.395,-0.570
O3,-2.295,0.526,0.462
C4,-1.457,0.006,-0.590
C5,-0.092,-0.383,-0.206
C6,0.572,-0.119,0.960
C7,1.887,-0.656,0.968
C8,2.193,-1.313,-0.190
S9,0.885,-1.290,-1.292
H10,-2.731,1.727,-1.219
H11,-1.971,-0.672,-1.263
H12,0.123,0.431,1.771
H13,2.574,-0.561,1.794
H14,3.110,-1.808,-0.454

Bonds of each atom but hydrogen, with their lengths:
Cl1: C2 1.746
C2: Cl1 1.746, O3 1.397, C4 1.468, H10 1.082
O3: C2 1.397, C4 1.442
C4: C2 1.468, O3 1.442, C5 1.470, H11 1.085
C5: C4 1.470, C6 1.368, S9 1.719
C6: C5 1.368, C7 1.420, H12 1.078
C7: C6 1.420, C8 1.366, H13 1.079
C8: C7 1.366, S9 1.710, H14 1.075
S9: C5 1.719, C8 1.710

Aromatic bonds: C5:C6, C5:S9, C6:C7, C7:C8, C8:S9

**COc1ccc(C/C(O)=C/SC)cc1**

atom,x (Å),y (Å),z (Å)
C1,2.302,-2.123,-3.453
O2,2.735,-1.863,-2.133
C3,2.059,-0.906,-1.441
C4,2.512,-0.663,-0.143
C5,1.888,0.292,0.639
C6,0.802,1.027,0.156
C7,0.106,2.033,1.026
C8,-1.003,1.468,1.864
O9,-1.604,2.431,2.598
C10,-1.369,0.176,1.902
S11,-2.652,-0.348,2.981
C12,-4.000,-0.584,1.799
C13,0.366,0.775,-1.137
C14,0.981,-0.184,-1.943
H15,2.394,-1.236,-4.082
H16,2.953,-2.903,-3.833
H17,1.268,-2.472,-3.468
H18,3.352,-1.231,0.227
H19,2.245,0.470,1.645
H20,0.817,2.510,1.705
H21,-0.321,2.834,0.420
H22,-2.293,1.991,3.122
H23,-0.852,-0.555,1.300
H24,-3.716,-1.324,1.055
H25,-4.253,0.353,1.313
H26,-4.858,-0.951,2.360
H27,-0.474,1.331,-1.534
H28,0.614,-0.349,-2.945

Bonds of each atom but hydrogen, with their lengths:
C1: O2 1.413, H15 1.091, H16 1.085, H17 1.091
O2: C1 1.413, C3 1.361
C3: O2 1.361, C4 1.396, C14 1.391
C4: C3 1.396, C5 1.383, H18 1.079
C5: C4 1.383, C6 1.397, H19 1.082
C6: C5 1.397, C7 1.501, C13 1.388
C7: C6 1.501, C8 1.500, H20 1.093, H21 1.091
C8: C7 1.500, O9 1.352, C10 1.343
O9: C8 1.352, H22 0.971
C10: C8 1.343, S11 1.756, H23 1.079
S11: C10 1.756, C12 1.808
C12: S11 1.808, H24 1.087, H25 1.085, H26 1.089
C13: C6 1.388, C14 1.396, H27 1.083
C14: C3 1.391, C13 1.396, H28 1.080

Double bond: C8=C10
Aromatic bonds: C3:C4, C3:C14, C4:C5, C5:C6, C6:C13, C13:C14